Relaxed molecules, calculated positions (Å). Atoms in the order of the SMILES, hydrogens last

**C#CC/C=C(/OC)C1CC1**

Positions:
C1 -1.979 -0.310 3.083
C2 -1.919 -0.446 1.886
C3 -1.819 -0.619 0.434
C4 -0.449 -1.069 0.001
C5 0.405 -0.303 -0.691
O6 1.624 -0.723 -1.136
C7 1.971 -2.068 -0.872
C8 0.169 1.103 -1.103
C9 1.132 2.156 -0.628
C10 -0.271 2.136 -0.100
H11 -2.037 -0.193 4.136
H12 -2.087 0.314 -0.057
H13 -2.557 -1.361 0.125
H14 -0.174 -2.075 0.283
H15 2.030 -2.256 0.202
H16 2.946 -2.221 -1.322
H17 1.247 -2.753 -1.316
H18 -0.193 1.223 -2.116
H19 1.920 1.829 0.034
H20 1.411 2.931 -1.324
H21 -0.415 1.808 0.918
H22 -0.955 2.899 -0.438

**COC(=O)/C=C/C(=O)OCCCO**

Positions:
C1 -2.989 3.237 3.202
O2 -2.115 2.164 2.830
C3 -2.081 1.909 1.516
O4 -2.713 2.520 0.691
C5 -1.168 0.777 1.228
C6 -0.995 0.357 -0.025
C7 -0.096 -0.783 -0.314
O8 0.520 -1.399 0.527
O9 -0.066 -1.038 -1.622
C10 0.735 -2.160 -2.058
C11 2.114 -1.717 -2.496
C12 2.970 -1.154 -1.372
O13 3.174 -2.087 -0.331
H14 -2.672 4.160 2.724
H15 -2.911 3.314 4.280
H16 -4.008 3.011 2.902
H17 -0.656 0.302 2.053
H18 -1.508 0.830 -0.850
H19 0.179 -2.580 -2.891
H20 0.788 -2.889 -1.253
H21 2.616 -2.591 -2.914
H22 2.020 -0.974 -3.291
H23 3.953 -0.902 -1.766
H24 2.530 -0.231 -0.985
H25 2.379 -2.075 0.213